**Reaction enthalpies from bond strengths, computed (isolated molecules, 298.15 K, bond dissociation enthalpies in kcal/mol, ±0.5 kcal/mol)**

CSCC(=O)NCC(F)(F)F + O -> CSCC(=O)O + NCC(F)(F)F
Broken: C-N in CSCC(=O)NCC(F)(F)F 99.6, O-H in O 118.6
Formed: C-O in CSCC(=O)O 108.4, N-H in NCC(F)(F)F 103.3
ΔH = 218.2 - 211.7 = 6.5 kcal/mol

CSCC(=O)NCC(N)=O + Cl -> CSCC(=O)NCCl + NC=O
Broken: C-C in CSCC(=O)NCC(N)=O 82.1, Cl-H in Cl 103.0
Formed: C-Cl in CSCC(=O)NCCl 78.6, C-H in NC=O 93.8
ΔH = 185.1 - 172.4 = 12.7 kcal/mol

CSCC(=O)NCCN + S -> NCCNC(=O)CS + CS
Broken: C-S in CSCC(=O)NCCN 70.6, S-H in S 90.9
Formed: C-S in NCCNC(=O)CS 70.5, S-H in CS 86.1
ΔH = 161.5 - 156.6 = 4.9 kcal/mol